Calculated enthalpies of isomers (isolated molecules, 298.15 K):

C11H13Cl (±0.9 kJ/mol):

isomer: ΔH relative to the lowest isomer listed (kJ/mol)
CC(C)/C=C/c1ccc(Cl)cc1: 0
CC(C)/C=C\c1ccc(Cl)cc1: 8

C11H13F3O3 (±3 kJ/mol):

COCC(O)(O)Cc1ccc(C(F)(F)F)cc1: 0
COC[C@@H](O)[C@@H](O)c1ccc(C(F)(F)F)cc1: 35
COCOCOCc1ccc(C(F)(F)F)cc1: 93

C14H16N4O4S (±1.4 kJ/mol):

CCOCS(=O)(=O)/C(=C/c1cncnn1)c1cc(C)c(O)cn1: 0
CCOCS(=O)(=O)/C(=C\c1cncnn1)c1cc(C)c(O)cn1: 7